# Computed tautomers (isolated molecules, 298.15 K, from a machine-learned potential, ±0.5 kcal/mol)

tautomer A: tautomer B, ΔH (A to B) (kcal/mol), ΔG (A to B) (kcal/mol), B at equilibrium (%)
- COc1ccc(NC(C)=O)o1: COc1ccc(N=C(C)O)o1, 6.2, 7.0, <1
- COc1ccc(NC(C)=O)o1: C=C(O)Nc1ccc(OC)o1, 24.7, 24.8, <1
- COc1ccc(NC(C)=O)o1: C=C(O)N=C1CC=C(OC)O1, 24.4, 25.2, <1
- COc1ccc(NC(C)=O)o1: COC1=CCC(=NC(C)=O)O1, 6.9, 7.6, <1
- CC(=O)Nc1cnccc1Cc1ccccc1: C=C(O)Nc1cnccc1Cc1ccccc1, 23.8, 24.3, <1
- CC(=O)Nc1cnccc1Cc1ccccc1: CC(O)=Nc1cnccc1Cc1ccccc1, 7.2, 8.0, <1
- C=C(C)NC(C(C)=O)C(=O)O: C=C(C)NC(C(=C)O)C(=O)O, 12.3, 12.7, <1
- C=C(C)NC(C(C)=O)C(=O)O: C=C(C)NC(C(C)=O)=C(O)O, 5.6, 6.3, <1
- C=C(C)NC(C(C)=O)C(=O)O: C=C(O)C(N=C(C)C)=C(O)O, 24.7, 25.6, <1
- C=C(C)NC(C(C)=O)C(=O)O: CC(C)=NC(C(=O)O)=C(C)O, -4.4, -3.2, >99
- COC(=O)CS(=O)(=O)NCC(C)=O: C=C(O)CNS(=O)(=O)C=C(O)OC, 29.3, 30.6, <1
- COC(=O)CS(=O)(=O)NCC(C)=O: COC(O)=CS(=O)(=O)NC=C(C)O, 25.7, 26.7, <1
- COC(=O)CS(=O)(=O)NCC(C)=O: COC(O)=CS(=O)(=O)NCC(C)=O, 17.6, 17.5, <1
- COC(=O)CS(=O)(=O)NCC(C)=O: C=C(O)CNS(=O)(=O)CC(=O)OC, 12.0, 12.5, <1
- COC(=O)C(N)C(=O)OCCN: COC(O)=C(N)C(=O)OCCN, 10.8, 11.3, <1
- COC(=O)C(N)C(=O)OCCN: COC(=O)C(N)=C(O)OCCN, 10.9, 11.3, <1
- COC(=O)C(N)C(=O)OCCN: COC(=O)C(=N)C(O)OCCN, 19.2, 19.5, <1
- COC(=O)C(N)C(=O)OCCN: COC(O)C(=N)C(=O)OCCN, 20.4, 20.7, <1
- O=C(CF)CC(F)(F)F: OC(=CF)CC(F)(F)F, 7.5, 8.1, <1
- O=C(CF)CC(F)(F)F: OC(=CC(F)(F)F)CF, 7.3, 7.9, <1